Enthalpies of homolysis, calculated (gas phase, 298.15 K, ±2 kJ/mol)

**CS(=O)(=O)c1cccc(C(=O)OCF)c1**

{"bond": "C-S", "radicals_formed": "methyl radical, [CH3] + O=C(OCF)c1cccc([S](=O)=O)c1", "enthalpy_of_homolysis_kj_per_mol": 302}
{"bond": "C-S", "radicals_formed": "C[S](=O)=O + O=C(OCF)c1c[c]ccc1", "enthalpy_of_homolysis_kj_per_mol": 345}
{"bond": "C-O", "radicals_formed": "CS(=O)(=O)c1cccc(C([O])=O)c1 + [CH2]F", "enthalpy_of_homolysis_kj_per_mol": 397}
{"bond": "C-O", "radicals_formed": "CS(=O)(=O)c1cccc([C]=O)c1 + [O]CF", "enthalpy_of_homolysis_kj_per_mol": 400}
{"bond": "C-H", "radicals_formed": "CS(=O)(=O)c1cccc(C(=O)O[CH]F)c1 + hydrogen atom, [H]", "enthalpy_of_homolysis_kj_per_mol": 426}
{"bond": "C-H", "radicals_formed": "[CH2]S(=O)(=O)c1cccc(C(=O)OCF)c1 + hydrogen atom, [H]", "enthalpy_of_homolysis_kj_per_mol": 437}
{"bond": "C-C", "radicals_formed": "CS(=O)(=O)c1c[c]ccc1 + O=[C]OCF", "enthalpy_of_homolysis_kj_per_mol": 449}
{"bond": "C-H", "radicals_formed": "CS(=O)(=O)c1c[c]cc(C(=O)OCF)c1 + hydrogen atom, [H]", "enthalpy_of_homolysis_kj_per_mol": 476}
{"bond": "C-H", "radicals_formed": "CS(=O)(=O)c1cc[c]c(C(=O)OCF)c1 + hydrogen atom, [H]", "enthalpy_of_homolysis_kj_per_mol": 479}
{"bond": "C-F", "radicals_formed": "[CH2]OC(=O)c1cccc(S(C)(=O)=O)c1 + fluorine atom, [F]", "enthalpy_of_homolysis_kj_per_mol": 479}
{"bond": "C-H", "radicals_formed": "CS(=O)(=O)c1[c]ccc(C(=O)OCF)c1 + hydrogen atom, [H]", "enthalpy_of_homolysis_kj_per_mol": 480}
{"bond": "C-H", "radicals_formed": "CS(=O)(=O)c1[c]c(C(=O)OCF)ccc1 + hydrogen atom, [H]", "enthalpy_of_homolysis_kj_per_mol": 483}

**CC(=O)Nc1ccc2nc(C3CC3)[nH]c2c1**

{"bond": "C-N", "radicals_formed": "acetyl radical, C[C]=O + [NH]c1ccc2nc(C3CC3)[nH]c2c1", "enthalpy_of_homolysis_kj_per_mol": 340}
{"bond": "C-C", "radicals_formed": "methyl radical, [CH3] + O=[C]Nc1ccc2nc(C3CC3)[nH]c2c1", "enthalpy_of_homolysis_kj_per_mol": 367}
{"bond": "N-H", "radicals_formed": "CC(=O)[N]c1ccc2nc(C3CC3)[nH]c2c1 + hydrogen atom, [H]", "enthalpy_of_homolysis_kj_per_mol": 391}
{"bond": "N-H", "radicals_formed": "CC(=O)Nc1ccc2c(c1)[N]C(C1CC1)=N2 + hydrogen atom, [H]", "enthalpy_of_homolysis_kj_per_mol": 394}
{"bond": "C-H", "radicals_formed": "[CH2]C(=O)Nc1ccc2nc(C3CC3)[nH]c2c1 + hydrogen atom, [H]", "enthalpy_of_homolysis_kj_per_mol": 409}
{"bond": "C-H", "radicals_formed": "CC(=O)Nc1ccc2nc([C]3CC3)[nH]c2c1 + hydrogen atom, [H]", "enthalpy_of_homolysis_kj_per_mol": 418}
{"bond": "C-H", "radicals_formed": "CC(=O)Nc1ccc2nc(C3[CH]C3)[nH]c2c1 + hydrogen atom, [H]", "enthalpy_of_homolysis_kj_per_mol": 456}
{"bond": "C-N", "radicals_formed": "CC([NH])=O + [c]1ccc2nc(C3CC3)[nH]c2c1", "enthalpy_of_homolysis_kj_per_mol": 462}
{"bond": "C-H", "radicals_formed": "CC(=O)Nc1[c]cc2nc(C3CC3)[nH]c2c1 + hydrogen atom, [H]", "enthalpy_of_homolysis_kj_per_mol": 474}
{"bond": "C-H", "radicals_formed": "CC(=O)Nc1[c]c2[nH]c(C3CC3)nc2cc1 + hydrogen atom, [H]", "enthalpy_of_homolysis_kj_per_mol": 477}
{"bond": "C-H", "radicals_formed": "CC(=O)Nc1c[c]c2nc(C3CC3)[nH]c2c1 + hydrogen atom, [H]", "enthalpy_of_homolysis_kj_per_mol": 479}
{"bond": "C-C", "radicals_formed": "CC(=O)Nc1ccc2n[c][nH]c2c1 + [CH]1CC1", "enthalpy_of_homolysis_kj_per_mol": 501}

**OB(O)C1CCC(SCC(F)F)CS1**

{"bond": "C-S", "radicals_formed": "OB(O)C1CC[CH]CS1 + FC(F)C[S]", "enthalpy_of_homolysis_kj_per_mol": 307}
{"bond": "C-S", "radicals_formed": "OB(O)C1CCC([S])CS1 + [CH2]C(F)F", "enthalpy_of_homolysis_kj_per_mol": 314}
{"bond": "C-H", "radicals_formed": "OB(O)[C]1CCC(SCC(F)F)CS1 + hydrogen atom, [H]", "enthalpy_of_homolysis_kj_per_mol": 361}
{"bond": "C-C", "radicals_formed": "[CH2]SC1CCC(B(O)O)SC1 + F[CH]F", "enthalpy_of_homolysis_kj_per_mol": 365}
{"bond": "C-H", "radicals_formed": "OB(O)C1CC[C](SCC(F)F)CS1 + hydrogen atom, [H]", "enthalpy_of_homolysis_kj_per_mol": 388}
{"bond": "C-H", "radicals_formed": "OB(O)C1CCC(SCC(F)F)[CH]S1 + hydrogen atom, [H]", "enthalpy_of_homolysis_kj_per_mol": 395}
{"bond": "C-H", "radicals_formed": "OB(O)C1CCC(S[CH]C(F)F)CS1 + hydrogen atom, [H]", "enthalpy_of_homolysis_kj_per_mol": 396}
{"bond": "C-B", "radicals_formed": "O[B]O + FC(F)CSC1CC[CH]SC1", "enthalpy_of_homolysis_kj_per_mol": 410}
{"bond": "C-H", "radicals_formed": "OB(O)C1[CH]CC(SCC(F)F)CS1 + hydrogen atom, [H]", "enthalpy_of_homolysis_kj_per_mol": 413}
{"bond": "C-H", "radicals_formed": "OB(O)C1C[CH]C(SCC(F)F)CS1 + hydrogen atom, [H]", "enthalpy_of_homolysis_kj_per_mol": 416}
{"bond": "C-H", "radicals_formed": "OB(O)C1CCC(SC[C](F)F)CS1 + hydrogen atom, [H]", "enthalpy_of_homolysis_kj_per_mol": 427}
{"bond": "O-H", "radicals_formed": "[O]B(O)C1CCC(SCC(F)F)CS1 + hydrogen atom, [H]", "enthalpy_of_homolysis_kj_per_mol": 475}
{"bond": "C-F", "radicals_formed": "OB(O)C1CCC(SC[CH]F)CS1 + fluorine atom, [F]", "enthalpy_of_homolysis_kj_per_mol": 504}
{"bond": "B-O", "radicals_formed": "hydroxyl radical, [OH] + O[B]C1CCC(SCC(F)F)CS1", "enthalpy_of_homolysis_kj_per_mol": 632}

**CC(=O)OC(C#N)Cc1ccc(N)cc1**

{"bond": "C-C", "radicals_formed": "CC(=O)O[CH]C#N + [CH2]c1ccc(N)cc1", "enthalpy_of_homolysis_kj_per_mol": 293}
{"bond": "C-O", "radicals_formed": "CC([O])=O + N#C[CH]Cc1ccc(N)cc1", "enthalpy_of_homolysis_kj_per_mol": 329}
{"bond": "C-H", "radicals_formed": "CC(=O)OC(C#N)[CH]c1ccc(N)cc1 + hydrogen atom, [H]", "enthalpy_of_homolysis_kj_per_mol": 378}
{"bond": "N-H", "radicals_formed": "CC(=O)OC(C#N)Cc1ccc([NH])cc1 + hydrogen atom, [H]", "enthalpy_of_homolysis_kj_per_mol": 382}
{"bond": "C-H", "radicals_formed": "CC(=O)O[C](C#N)Cc1ccc(N)cc1 + hydrogen atom, [H]", "enthalpy_of_homolysis_kj_per_mol": 389}
{"bond": "C-C", "radicals_formed": "methyl radical, [CH3] + N#CC(Cc1ccc(N)cc1)O[C]=O", "enthalpy_of_homolysis_kj_per_mol": 401}
{"bond": "C-H", "radicals_formed": "[CH2]C(=O)OC(C#N)Cc1ccc(N)cc1 + hydrogen atom, [H]", "enthalpy_of_homolysis_kj_per_mol": 415}
{"bond": "C-O", "radicals_formed": "acetyl radical, C[C]=O + N#CC([O])Cc1ccc(N)cc1", "enthalpy_of_homolysis_kj_per_mol": 420}
{"bond": "C-N", "radicals_formed": "CC(=O)OC(C#N)Cc1cc[c]cc1 + amino radical, [NH2]", "enthalpy_of_homolysis_kj_per_mol": 438}
{"bond": "C-C", "radicals_formed": "[CH2]C(C#N)OC(C)=O + Nc1cc[c]cc1", "enthalpy_of_homolysis_kj_per_mol": 446}
{"bond": "C-H", "radicals_formed": "CC(=O)OC(C#N)Cc1[c]cc(N)cc1 + hydrogen atom, [H]", "enthalpy_of_homolysis_kj_per_mol": 472}
{"bond": "C-H", "radicals_formed": "CC(=O)OC(C#N)Cc1c[c]c(N)cc1 + hydrogen atom, [H]", "enthalpy_of_homolysis_kj_per_mol": 475}
{"bond": "C-C", "radicals_formed": "CC(=O)O[CH]Cc1ccc(N)cc1 + [C]#N", "enthalpy_of_homolysis_kj_per_mol": 484}

**Cc1cccnc1N**

{"bond": "C-H", "radicals_formed": "[CH2]c1cccnc1N + hydrogen atom, [H]", "enthalpy_of_homolysis_kj_per_mol": 374}
{"bond": "N-H", "radicals_formed": "Cc1cccnc1[NH] + hydrogen atom, [H]", "enthalpy_of_homolysis_kj_per_mol": 393}
{"bond": "C-C", "radicals_formed": "methyl radical, [CH3] + Nc1[c]cccn1", "enthalpy_of_homolysis_kj_per_mol": 436}
{"bond": "C-N", "radicals_formed": "Cc1[c]nccc1 + amino radical, [NH2]", "enthalpy_of_homolysis_kj_per_mol": 439}
{"bond": "C-H", "radicals_formed": "Cc1cc[c]nc1N + hydrogen atom, [H]", "enthalpy_of_homolysis_kj_per_mol": 451}
{"bond": "C-H", "radicals_formed": "Cc1[c]ccnc1N + hydrogen atom, [H]", "enthalpy_of_homolysis_kj_per_mol": 469}
{"bond": "C-H", "radicals_formed": "Cc1c[c]cnc1N + hydrogen atom, [H]", "enthalpy_of_homolysis_kj_per_mol": 478}

**COCOC(=O)OCOC(F)(F)F**

{"bond": "C-O", "radicals_formed": "methyl radical, [CH3] + [O]COC(=O)OCOC(F)(F)F", "enthalpy_of_homolysis_kj_per_mol": 349}
{"bond": "C-O", "radicals_formed": "methoxy radical, C[O] + [CH2]OC(=O)OCOC(F)(F)F", "enthalpy_of_homolysis_kj_per_mol": 378}
{"bond": "C-O", "radicals_formed": "COCOC([O])=O + [CH2]OC(F)(F)F", "enthalpy_of_homolysis_kj_per_mol": 380}
{"bond": "C-O", "radicals_formed": "[CH2]OC + [O]C(=O)OCOC(F)(F)F", "enthalpy_of_homolysis_kj_per_mol": 386}
{"bond": "C-H", "radicals_formed": "[CH2]OCOC(=O)OCOC(F)(F)F + hydrogen atom, [H]", "enthalpy_of_homolysis_kj_per_mol": 410}
{"bond": "C-O", "radicals_formed": "COCO[C]=O + [O]COC(F)(F)F", "enthalpy_of_homolysis_kj_per_mol": 411}
{"bond": "C-H", "radicals_formed": "CO[CH]OC(=O)OCOC(F)(F)F + hydrogen atom, [H]", "enthalpy_of_homolysis_kj_per_mol": 414}
{"bond": "C-O", "radicals_formed": "[CH2]OC(=O)OCOC + [O]C(F)(F)F", "enthalpy_of_homolysis_kj_per_mol": 416}
{"bond": "C-O", "radicals_formed": "COC[O] + O=[C]OCOC(F)(F)F", "enthalpy_of_homolysis_kj_per_mol": 420}
{"bond": "C-O", "radicals_formed": "COCOC(=O)OC[O] + F[C](F)F", "enthalpy_of_homolysis_kj_per_mol": 421}
{"bond": "C-H", "radicals_formed": "COCOC(=O)O[CH]OC(F)(F)F + hydrogen atom, [H]", "enthalpy_of_homolysis_kj_per_mol": 427}
{"bond": "C-F", "radicals_formed": "COCOC(=O)OCO[C](F)F + fluorine atom, [F]", "enthalpy_of_homolysis_kj_per_mol": 535}